Calculated geometry (gas phase, Å, at the energy minimum)

C=CO[C@@H](Cl)/C=C\Cl, C5H6Cl2O:

Rotational constants (GHz): 2.085, 0.813, 0.734

14
C=CO[C@@H](Cl)/C=C\Cl
O 0.604 0.845 -0.573
C -0.358 1.586 -1.204
H 1.846 -1.613 2.771
C -1.595 1.214 -1.517
H -1.987 0.226 -1.338
C 1.279 -0.816 0.897
C 1.051 -1.315 2.107
H -2.232 1.938 -1.999
H 0.034 2.565 -1.431
C 0.229 -0.387 -0.059
Cl 0.110 -1.630 -1.372
H 2.301 -0.705 0.563
H -0.760 -0.346 0.391
Cl -0.523 -1.562 2.764

C=CO[C@@H](Cl)/C=C/O, C5H7ClO2:

Rotational constants (GHz): 2.821, 0.930, 0.769

15
C=CO[C@@H](Cl)/C=C/O
C 2.212 -0.358 0.102
C -1.349 -0.229 0.601
H 1.836 0.104 -1.941
H -1.576 -1.080 1.230
C -2.133 0.847 0.551
H 0.044 0.602 -0.799
Cl -0.307 -1.627 -1.459
H 3.590 0.149 -1.354
H -3.458 0.260 1.780
O -3.280 1.037 1.243
H 2.945 -0.507 0.880
H -1.908 1.695 -0.080
O 0.961 -0.579 0.604
C 2.545 -0.006 -1.137
C -0.124 -0.307 -0.221

C=CO[C@@H](Cl)/C=C\O, C5H7ClO2:

Rotational constants (GHz): 2.329, 1.308, 0.936

15
C=CO[C@@H](Cl)/C=C\O
H -1.074 0.154 -1.039
H 1.140 -2.103 -2.761
O 0.993 1.431 2.072
H -0.521 -1.677 -2.064
C -0.298 1.690 1.791
H -0.687 2.490 2.403
C -1.088 1.094 0.890
C 0.552 -1.600 -2.010
C 1.199 -0.947 -1.052
H 1.289 0.730 1.478
O 0.654 -0.225 -0.020
H 2.276 -0.915 -0.986
C -0.725 -0.016 -0.022
H -2.113 1.426 0.828
Cl -1.596 -1.532 0.492